Conformers of CC(=O)[C@@H](/C(=N/[C@@H]1CC[C@@H](F)CCN1)C1CCCC1)c1cc[nH]n1, computed (isolated molecules, atoms numbered as in the SMILES, hydrogens last, ±0.1 kcal/mol):

| conformer | shape | ΔE (kcal/mol) |
| --- | --- | --- |
| 1 | C1-C2-C4-C5 -96°; C2-C4-C5-N6 55°; C5-N6-C7-C8 -86°; C4-C5-C15-C16 58°; C2-C4-C20-C21 -82° | 0.00 |
| 2 | C1-C2-C4-C5 -93°; C2-C4-C5-N6 58°; C5-N6-C7-C8 -84°; C4-C5-C15-C16 55°; C2-C4-C20-C21 -78° | 0.04 |
| 3 | C1-C2-C4-C5 -76°; C2-C4-C5-N6 101°; C5-N6-C7-C8 -97°; C4-C5-C15-C16 -27°; C2-C4-C20-C21 -73° | 4.68 |
| 4 | C1-C2-C4-C5 175°; C2-C4-C5-N6 88°; C5-N6-C7-C8 -169°; C4-C5-C15-C16 -70°; C2-C4-C20-C21 160° | 7.34 |